Electron affinities of radicals, calculated (isolated molecules, 298.15 K, ±0.5 kcal/mol)

radical,anion,electron affinity (kcal/mol)
COc1cc(C([NH])=O)on1,COc1cc(C([NH-])=O)on1,78.5
CN(CCc1ccccc1)C(=O)[CH]C#N,CN(CCc1ccccc1)C(=O)[CH-]C#N,63.2
C[N]C(=O)C(N)[SiH3],C[N-]C(=O)C(N)[SiH3],69.2
CNC(=O)[C](N)[SiH3],CNC(=O)[C-](N)[SiH3],33.2
CNC(=O)C([NH])[SiH3],CNC(=O)C([NH-])[SiH3],36.6
[NH]Cc1cccc(C=CCC(=O)O)c1,[NH-]Cc1cccc(C=CCC(=O)O)c1,25.4
NCc1cccc(C=C[CH]C(=O)O)c1,NCc1cccc(C=C[CH-]C(=O)O)c1,46.2
NCc1cccc(C=CCC([O])=O)c1,NCc1cccc(C=CCC(=O)[O-])c1,88.8
CCOc1ccc([N]N)c(NC)n1,CCOc1ccc([N-]N)c(NC)n1,24.0
CCOc1ccc(NN)c([N]C)n1,CCOc1ccc(NN)c([N-]C)n1,41.4
N#C[CH]c1cc(C(F)F)on1,N#C[CH-]c1cc(C(F)F)on1,59.0
[O]N=CC1NCCN1,[O-]N=CC1NCCN1,40.7